Calculated isomers (isolated molecules, 298.15 K, machine-learned potential, ±1.3 kJ/mol):

C8H9FO2S

isomer	ΔH relative to the lowest isomer listed (kJ/mol)
CS(=O)(=O)[C@@H](F)c1ccccc1	92
CS(=O)(=O)c1cccc(CF)c1	88
CS(=O)(=O)c1ccc(CF)cc1	88
CS(=O)(=O)Cc1cccc(F)c1	67
CS(=O)(=O)Cc1ccc(F)cc1	67
O=C(O)CC[C@@H](F)c1cccs1	0

C15H16N2O3S

isomer	ΔH relative to the lowest isomer listed (kJ/mol)
C/C(=N\O)c1c(C(=O)[C@@H]2CCCSC2)ccc2cnoc12	1
C/C(=N/O)c1c(C(=O)[C@@H]2CCCSC2)ccc2cnoc12	0

C12H17F7N2

isomer	ΔH relative to the lowest isomer listed (kJ/mol)
FC(F)[C@@H]1[C@@H]2CNC[C@@H](C(F)(F)F)[C@H]2CCN[C@H]1C(F)F	18
FC(F)[C@@H]1[C@H]2CNC[C@@H](C(F)(F)F)[C@@H]2CCN[C@H]1C(F)F	15
FC(F)[C@@H]1[C@@H]2CNC[C@@H](C(F)(F)F)[C@@H]2CCN[C@H]1C(F)F	12
FC(F)[C@@H]1[C@H]2CNC[C@@H](C(F)(F)F)[C@@H]2CCN[C@@H]1C(F)F	0